## Computed heats of reaction (gas phase, 298.15 K, ±3 kJ/mol)

reaction                                                               reaction enthalpy (kJ/mol)  Gibbs energy of reaction (kJ/mol)
N#Cc1nc(N)cs1 + ClCl → N#Cc1nc(N)c(Cl)s1 + Cl                          -103.4                      -101.8
N#Cc1nc(N)cs1 + O[N+](=O)[O-] → N#Cc1nc(N)c([N+](=O)[O-])s1 + O        -118.7                      -113.0
N#Cc1nc(N)cs1 + C → C#N + Cc1nc(N)cs1                                  11.0                        6.3
N#Cc1nc(N)cs1 + O → NC(=O)c1nc(N)cs1                                   -104.7                      -58.0
N#Cc1nccs1 + O[N+](=O)[O-] → N#Cc1ncc([N+](=O)[O-])s1 + O              -87.0                       -82.1
N#Cc1nccs1 + ClCl → N#Cc1ncc(Cl)s1 + Cl                                -97.5                       -96.0
N#Cc1nccs1 + ClCl → N#Cc1nc(Cl)cs1 + Cl                                -110.0                      -108.2
N#Cc1nccs1 + O → NC(=O)c1nccs1                                         -107.9                      -61.1
NC(=O)c1cscn1 + O → N + O=C(O)c1cscn1                                  18.8                        20.6
NC(=O)c1cscn1 + ClCl → NC(=O)c1csc(Cl)n1 + Cl                          -110.5                      -108.6
NC(=O)c1cscn1 + O[N+](=O)[O-] → NC(=O)c1csc([N+](=O)[O-])n1 + O        -95.3                       -89.9
NC(=O)c1cscn1 + C → Cc1cscn1 + NC=O                                    42.3                        31.4
NC(=O)c1nc(F)cs1 + O[N+](=O)[O-] → NC(=O)c1nc(F)c([N+](=O)[O-])s1 + O  -81.6                       -76.4
NC(=O)c1nc(F)cs1 + ClCl → NC(=O)c1nc(F)c(Cl)s1 + Cl                    -94.7                       -93.1
NC(=O)c1nc(F)cs1 + O → N + O=C(O)c1nc(F)cs1                            23.3                        25.1
NC(=O)c1nccs1 + ClCl → NC(=O)c1ncc(Cl)s1 + Cl                          -101.0                      -99.4
NC(=O)c1nccs1 + O[N+](=O)[O-] → NC(=O)c1nc([N+](=O)[O-])cs1 + O        -107.6                      -102.1
NC(=O)c1nccs1 + C → Cc1nccs1 + NC=O                                    39.2                        26.6
NC(=O)c1nccs1 + O[N+](=O)[O-] → NC(=O)c1ncc([N+](=O)[O-])s1 + O        -95.2                       -89.8
NCc1csc(CO)n1 + O[N+](=O)[O-] → NCc1nc(CO)sc1[N+](=O)[O-] + O          -99.7                       -92.1
NCc1csc(CO)n1 → NCc1csc(C=O)n1 + [H][H]                                70.0                        34.9
NCc1csc(CO)n1 + ClCl → NCc1nc(CO)sc1Cl + Cl                            -102.6                      -100.9
NCc1csc(CO)n1 + ClCl → NC(Cl)c1csc(CO)n1 + Cl                          -139.5                      -135.9
NCc1csc(Cl)n1 + C → CN + Cc1csc(Cl)n1                                  17.8                        9.6
NCc1csc(Cl)n1 + ClCl → NC(Cl)c1csc(Cl)n1 + Cl                          -139.4                      -135.9
NCc1csc(Cl)n1 + ClCl → NCc1nc(Cl)sc1Cl + Cl                            -98.7                       -97.2
NCc1csc(Cl)n1 + O[N+](=O)[O-] → NCc1nc(Cl)sc1[N+](=O)[O-] + O          -96.1                       -90.4
NCc1csc(N)n1 + O[N+](=O)[O-] → NCc1nc(N)sc1[N+](=O)[O-] + O            -108.4                      -102.7
NCc1csc(N)n1 + C → CN + Cc1csc(N)n1                                    18.8                        10.7
NCc1csc(N)n1 + ClCl → NCc1nc(N)sc1Cl + Cl                              -103.6                      -102.3
NCc1csc(N)n1 + ClCl → Nc1nc(C(N)Cl)cs1 + Cl                            -142.0                      -138.8